## Electron affinities of radicals (computed, gas phase, 298.15 K, ±0.02 eV)

radical	anion	electron affinity (eV)
[O]N=Cc1nccc2ccccc12	[O-]N=Cc1nccc2ccccc12	2.219
C=CC=C(C=O)C([O])=O	C=CC=C(C=O)C(=O)[O-]	3.969
Cc1ncnn1C([O])=O	Cc1ncnn1C(=O)[O-]	4.423